**Computed geometry and vibrations (gas phase, Å, at the energy minimum)**

c1ccc(S[C@@H]2C[C@@H]3CSCS[C@H]3N2)cc1, C12H15NS3

Frequencies (harmonic, cm-1): 18, 24, 40, 68, 106, 152, 208, 233, 262, 282, 294, 306, 325, 364, 389, 412, 445, 454, 513, 578, 623, 645, 678, 694, 707, 717, 737, 763, 776, 806, 812, 850, 861, 894, 937, 941, 959, 992, 1010, 1016, 1021, 1044, 1066, 1091, 1093, 1109, 1122, 1141, 1165, 1174, 1185, 1190, 1195, 1217, 1265, 1275, 1290, 1304, 1305, 1313, 1339, 1342, 1352, 1393, 1434, 1440, 1472, 1473, 1497, 1512, 1620, 1631, 2946, 3036, 3051, 3051, 3073, 3098, 3102, 3118, 3132, 3182, 3186, 3194, 3201, 3210, 3517
Zero-point energy: 6.823 eV
Entropy at 298.15 K (vibrations below 60 cm^-1 counted as 60): 511.1 J/(mol K)
Rotational constants (GHz): 0.911, 0.202, 0.180

31
c1ccc(S[C@@H]2C[C@@H]3CSCS[C@H]3N2)cc1
C 1.7680 3.0045 -0.2737
H 0.6303 -4.3897 0.8524
S -2.5981 -1.4960 0.9047
H -0.7090 0.7902 0.5923
H -0.3043 5.5823 -1.0154
C -0.5858 3.5540 -1.6555
H -0.2408 -2.4142 2.1513
H 1.6348 0.5095 1.5204
N -0.3153 -0.0446 1.0103
C -0.0869 2.2547 -1.6223
H 1.7874 5.0911 0.2114
C 0.0848 4.5744 -0.9921
H -1.4981 3.7642 -2.1956
S 1.7025 0.3141 -0.8720
C 1.1172 -0.1442 0.8232
H 2.0075 -2.0262 0.1710
H 2.0184 -1.8088 1.9173
C 1.2612 4.2978 -0.3005
S -1.7035 -4.4088 0.6570
H 2.6883 2.7854 0.2504
C 1.4330 -1.6426 1.0159
C 0.0523 -2.3180 1.1055
H -3.7730 -3.4113 0.1590
C -0.0654 -3.6675 0.4254
C -0.8610 -1.2739 0.4783
C 1.0917 1.9736 -0.9300
H -2.5590 -2.9185 -1.0286
C -2.7466 -3.0741 0.0340
H -0.7827 -1.3316 -0.6181
H 0.1539 -3.5797 -0.6412
H -0.6017 1.4538 -2.1348

c1ccc(S[C@@H]2C[C@H]3CSCS[C@H]3N2)cc1, C12H15NS3

Frequencies (harmonic, cm-1): 29, 48, 63, 69, 91, 147, 171, 231, 249, 286, 301, 325, 359, 389, 407, 417, 419, 498, 517, 588, 612, 623, 665, 678, 708, 715, 719, 749, 767, 778, 809, 834, 863, 881, 908, 938, 974, 992, 993, 1005, 1010, 1017, 1044, 1077, 1091, 1100, 1121, 1142, 1156, 1173, 1187, 1194, 1220, 1236, 1252, 1259, 1303, 1308, 1313, 1323, 1337, 1340, 1350, 1376, 1445, 1451, 1467, 1472, 1495, 1511, 1619, 1630, 3041, 3052, 3056, 3064, 3065, 3067, 3111, 3125, 3138, 3181, 3186, 3195, 3201, 3210, 3589
Zero-point energy: 6.826 eV
Entropy at 298.15 K (vibrations below 60 cm^-1 counted as 60): 511.1 J/(mol K)
Rotational constants (GHz): 0.693, 0.269, 0.253

31
c1ccc(S[C@@H]2C[C@H]3CSCS[C@H]3N2)cc1
H 1.9682 -2.2236 -3.8518
C -0.4275 0.1688 3.6498
H 1.8775 1.6021 -1.3131
H -2.5601 0.0408 3.4317
C -0.1948 1.4660 -1.4422
C -0.4944 1.7497 1.3511
H -2.6158 1.4496 1.3942
H 1.1695 -0.6735 -3.5127
N 1.1426 0.9378 -1.4989
C 0.7503 0.7063 3.1393
S -0.1653 -2.5843 -2.8458
C -0.1980 -0.8244 -0.6356
H -0.4050 2.0597 -2.3329
S -0.5383 2.7215 -0.1268
H -0.4354 -0.7877 0.4292
C -1.6415 0.4417 3.0273
H 1.6251 1.9363 1.6057
H -0.4004 -0.4478 4.5368
H -1.2432 -0.1408 -2.3960
C 1.3843 -1.6670 -3.1235
H 0.2313 -2.9265 -0.5094
H -1.4503 -2.5604 -0.8959
H -2.0098 0.3827 -0.8918
H 1.6928 0.5117 3.6313
C -1.0540 0.2067 -1.3792
S 2.3814 -1.4726 -1.6495
C -0.4170 -2.2651 -1.0812
C 1.2624 -0.3202 -0.7884
C -1.6768 1.2315 1.8835
H 1.7257 -0.2212 0.1950
C 0.7165 1.5022 1.9999

C1CC[C@@H]2NCCC[C@@H]2SC1, C9H17NS

Frequencies (harmonic, cm-1): 98, 104, 154, 181, 233, 279, 287, 313, 368, 410, 446, 475, 513, 561, 640, 693, 747, 771, 794, 820, 860, 864, 881, 917, 936, 969, 989, 998, 1027, 1071, 1084, 1093, 1108, 1138, 1148, 1169, 1192, 1225, 1237, 1247, 1270, 1293, 1304, 1321, 1336, 1354, 1366, 1370, 1386, 1388, 1392, 1398, 1406, 1478, 1482, 1485, 1487, 1491, 1502, 1504, 1506, 2990, 3019, 3020, 3021, 3029, 3031, 3037, 3048, 3050, 3069, 3077, 3080, 3082, 3088, 3091, 3099, 3481
Zero-point energy: 6.935 eV
Entropy at 298.15 K (vibrations below 60 cm^-1 counted as 60): 410.0 J/(mol K)
Rotational constants (GHz): 1.589, 0.841, 0.655

28
C1CC[C@@H]2NCCC[C@@H]2SC1
H 2.6801 0.8796 1.6810
H 1.3995 0.0091 3.5671
H -2.4431 -2.1274 -1.1231
C -0.0899 0.7053 2.1647
C 1.0551 -0.2254 2.5582
H -2.0410 0.7758 -1.8790
H -3.2513 -0.6985 -0.4958
N 1.8228 -0.2377 0.1672
H 1.4804 -1.1807 0.0095
C 0.5238 0.7342 -1.6839
H -0.9501 0.5598 2.8176
S -1.1601 -1.2044 0.5690
H 0.2365 1.7444 2.2709
H 0.6975 -1.2580 2.5749
C -0.4930 0.4861 0.7032
C -1.7926 -0.2766 -2.0318
H 1.5150 0.7655 -2.1383
H 0.0323 1.6804 -1.9301
H -0.1481 -0.3114 -3.4061
H 0.0806 -1.3683 -2.0323
C 2.2139 -0.1039 1.5699
C -2.2918 -1.0860 -0.8369
H -2.3720 -0.5973 -2.9000
H -1.2876 1.1836 0.4299
H 2.9807 -0.8478 1.7850
C 0.7561 0.6973 -0.1765
C -0.2949 -0.3862 -2.3277
H 1.1412 1.6886 0.0933

CC(=O)Cn1nncc1C(N)N, C6H11N5O

Frequencies (harmonic, cm-1): 34, 73, 87, 113, 128, 171, 212, 270, 274, 313, 327, 342, 384, 454, 493, 532, 571, 650, 708, 736, 811, 842, 848, 860, 877, 914, 982, 994, 1033, 1057, 1130, 1139, 1145, 1173, 1207, 1231, 1280, 1296, 1329, 1333, 1388, 1408, 1410, 1432, 1455, 1476, 1486, 1494, 1591, 1658, 1665, 1795, 3045, 3072, 3083, 3116, 3127, 3168, 3274, 3479, 3490, 3567, 3583
Zero-point energy: 5.121 eV
Entropy at 298.15 K (vibrations below 60 cm^-1 counted as 60): 452.8 J/(mol K)
Rotational constants (GHz): 1.258, 0.844, 0.590

23
CC(=O)Cn1nncc1C(N)N
O -0.8986 -1.7067 0.9706
N -0.8506 0.0477 -3.1282
H 1.1821 1.9842 0.3790
C 1.2298 -2.4044 1.7995
H -2.3924 2.4743 0.1461
H 1.9302 -3.0810 1.3104
H 1.8449 -0.6823 -0.1588
C -0.6213 0.6530 -0.9954
N 0.5973 1.3828 0.9493
H 1.8117 -1.6079 2.2646
H 0.5094 1.8412 1.8482
H -1.8901 1.7678 -2.4306
N 0.0972 -0.4618 -1.2799
C 0.2940 -1.7864 0.7997
H -1.3261 0.6511 0.9948
H 1.2882 -2.0961 -1.0673
N -1.4029 2.5918 0.3223
H 0.6627 -2.9326 2.5588
C -0.7288 1.3013 0.3559
N -0.0539 -0.8143 -2.5722
H -1.0304 3.1710 -0.4208
C 0.9672 -1.2548 -0.4524
C -1.2197 0.9621 -2.1934

O=C(O)[C@@H](Cc1ncno1)c1cnccn1, C9H8N4O3

Frequencies (harmonic, cm-1): 27, 30, 46, 50, 86, 108, 175, 204, 240, 285, 317, 367, 412, 479, 519, 586, 616, 630, 641, 650, 691, 748, 769, 782, 836, 866, 910, 921, 948, 960, 973, 993, 998, 1030, 1038, 1076, 1098, 1164, 1170, 1191, 1198, 1218, 1235, 1249, 1270, 1306, 1321, 1367, 1385, 1415, 1443, 1475, 1510, 1530, 1582, 1623, 1627, 1821, 3070, 3076, 3123, 3181, 3189, 3198, 3274, 3773
Zero-point energy: 4.779 eV
Entropy at 298.15 K (vibrations below 60 cm^-1 counted as 60): 489.0 J/(mol K)
Rotational constants (GHz): 0.691, 0.448, 0.321

24
O=C(O)[C@@H](Cc1ncno1)c1cnccn1
N 0.2768 -2.8983 0.5732
H 3.9429 0.3692 -1.9727
C -0.5428 -0.6774 0.2807
H -0.1463 1.9564 0.7408
C -0.0750 1.7146 -0.3189
H -0.7452 0.1655 -1.6571
O -3.1442 -0.2883 -0.6493
O 2.2529 2.3607 -0.2077
C -0.0513 -1.8812 -0.2201
H 0.3727 -3.5105 2.5430
H -0.4672 2.5703 -0.8682
C -2.3803 0.8072 -0.4877
N 1.8534 0.5880 -1.4536
C 1.3479 1.5059 -0.6884
C -0.3731 -1.4959 2.3853
H -0.4982 -1.3480 3.4493
C -0.9079 0.4751 -0.6227
C 3.1871 0.9181 -1.4388
H -4.0611 0.0005 -0.5600
N -0.7020 -0.4791 1.5888
N 3.4940 1.9573 -0.7218
H 0.0884 -2.0158 -1.2843
O -2.8320 1.9023 -0.2910
C 0.1105 -2.6965 1.8811

O=S(=O)(c1cnnnc1)c1cccc2ocnc12, C10H6N4O3S

Frequencies (harmonic, cm-1): 28, 40, 62, 121, 143, 169, 205, 230, 264, 292, 298, 309, 358, 406, 418, 474, 513, 566, 568, 616, 632, 644, 661, 666, 769, 776, 781, 811, 852, 895, 931, 934, 936, 950, 965, 988, 996, 1036, 1067, 1088, 1119, 1152, 1171, 1180, 1192, 1215, 1251, 1280, 1333, 1372, 1380, 1383, 1397, 1459, 1511, 1556, 1569, 1588, 1640, 1656, 3204, 3205, 3217, 3226, 3226, 3282
Zero-point energy: 4.353 eV
Entropy at 298.15 K (vibrations below 60 cm^-1 counted as 60): 489.6 J/(mol K)
Rotational constants (GHz): 0.629, 0.331, 0.276

24
O=S(=O)(c1cnnnc1)c1cccc2ocnc12
C -2.3710 1.6118 -0.9893
N -1.8904 0.5711 -0.4023
C 1.3757 -2.4820 -0.7395
C -0.9690 -2.4177 -0.8504
C -0.7249 1.0491 0.1941
H -3.2737 1.6734 -1.5711
N 1.4014 -3.0988 -1.9240
N 0.2652 -3.3543 -2.5526
S 0.1405 -1.2784 1.4072
H 2.2895 3.0961 1.4388
O 1.3462 -1.6247 2.0947
C 1.3410 1.1743 1.3918
H 2.3304 -2.3113 -0.2615
H 2.1065 0.6910 1.9808
O -1.1449 -1.5222 1.9760
C 0.4694 3.1838 0.3214
C 0.1835 -2.0976 -0.1587
O -1.6615 2.7644 -0.8645
C -0.5886 2.3994 -0.1012
C 0.2582 0.4203 0.9605
H -1.9511 -2.1768 -0.4718
H 0.5391 4.2317 0.0733
N -0.9095 -3.0399 -2.0320
C 1.4379 2.5375 1.0803